Conformers (computed, isolated molecules, atoms numbered as in the SMILES, hydrogens last, ±0.1 kcal/mol)

CS(=O)(=O)[C@@H]1CCCCSC1(C(=O)O)C(=O)O

| conformer | shape | relative energy (kcal/mol) |
| --- | --- | --- |
| 1 | C1-S2-C5-C6 -111°; S10-C11-C12-O13 92°; C11-C12-O14-H30 -9°; S10-C11-C15-O16 81°; C11-C15-O17-H31 -179°; hydrogen bond O14-H···O16 1.73 Å | 0.00 |
| 2 | C1-S2-C5-C6 -109°; S10-C11-C12-O13 77°; C11-C12-O14-H30 -176°; S10-C11-C15-O16 94°; C11-C15-O17-H31 -11°; hydrogen bond O17-H···O13 1.71 Å | 2.20 |
| 3 | C1-S2-C5-C6 -164°; S10-C11-C12-O13 81°; C11-C12-O14-H30 -9°; S10-C11-C15-O16 106°; C11-C15-O17-H31 -176°; hydrogen bond O14-H···O16 1.68 Å | 2.39 |
| 4 | C1-S2-C5-C6 -113°; S10-C11-C12-O13 78°; C11-C12-O14-H30 -180°; S10-C11-C15-O16 91°; C11-C15-O17-H31 -9°; hydrogen bond O17-H···O13 1.72 Å | 3.08 |

C#Cc1cc(S)c(CO)c(C[C@@H](C)[N+](=O)[O-])c1

| conformer | shape | relative energy (kcal/mol) |
| --- | --- | --- |
| 1 | C4-C5-S6-H20 148°; C5-C7-C8-O9 67°; C7-C8-O9-H23 71°; C7-C10-C11-C12 105°; C10-C11-C12-C13 -179°; hydrogen bond O9-H···O15 2.03 Å | 0.00 |
| 2 | C4-C5-S6-H20 143°; C5-C7-C8-O9 76°; C7-C8-O9-H23 178°; C7-C10-C11-C12 70°; C10-C11-C12-C13 71° | 1.83 |
| 3 | C4-C5-S6-H20 14°; C5-C7-C8-O9 81°; C7-C8-O9-H23 -65°; C7-C10-C11-C12 72°; C10-C11-C12-C13 64° | 1.98 |